Isomers (computed, isolated molecules, 298.15 K)

**C7H7NO3S (±0.5 kcal/mol)**

isomer,ΔH relative to the lowest isomer listed (kcal/mol)
CC(=O)Nc1ccc(C(=O)O)s1,0.0
CC(=O)Oc1ccc(C(N)=O)s1,10.6
COc1cccc(SC(=O)O)n1,12.3
CC(=O)Oc1csc(C(C)=O)n1,16.3
COC(=O)c1csc(C(C)=O)n1,18.2
CS(=O)(=O)c1ccnc(C=O)c1,40.0
CS(=O)(=O)c1cc(C=O)ccn1,40.7
O=C(O)N(c1cccs1)[C@@H]1CO1,42.9
CS(=O)(=O)c1ccncc1C=O,44.9
CS(=O)(=O)c1ccc(CC#N)o1,54.6
O=C(Cc1ccco1)O/N=C\S,70.4
O=[N+]([O-])Oc1cccc(CS)c1,112.2

**C15H28N2O2 (±0.3 kcal/mol)**

isomer,ΔH relative to the lowest isomer listed (kcal/mol)
CO[C@]1(C=O)CC[C@@H](N[C@@H]2CC[C@H](N(C)C)C2)CC1,0.0
CO[C@]1(C=O)CC[C@H](N[C@@H]2CC[C@@H](N(C)C)C2)CC1,1.1
CO[C@]1(C=O)CC[C@@H](N[C@@H]2CC[C@@H](N(C)C)C2)CC1,4.1

**C10H16N2O (±0.6 kcal/mol)**

isomer,ΔH relative to the lowest isomer listed (kcal/mol)
c1coc(CNC2CCCCC2)n1,0.0
C=C[C@@H]1CC[C@@H](C(=C)C(N)=O)NC1,2.3
COCNc1cccc(N(C)C)c1,13.2
CO/C(CC1CCC1)=N/CCC#N,25.6

**C9H12S (±0.2 kcal/mol)**

isomer,ΔH relative to the lowest isomer listed (kcal/mol)
C#C[C@@H]1C=CCC[C@H]1SC,0.0
C#C[C@@H]1C=CCC[C@@H]1SC,0.3

**C7H14SSi (±0.19 kcal/mol)**

isomer,ΔH relative to the lowest isomer listed (kcal/mol)
C=C(/C=C/S)[Si](C)(C)C,0.0
C=C(/C=C\S)[Si](C)(C)C,1.4

**C12H16BBrClN3O4 (±0.3 kcal/mol)**

isomer,ΔH relative to the lowest isomer listed (kcal/mol)
CO[C@@H]1C[C@@H](/N=N/c2ccc(Cl)c(O)c2)N[C@@H](B(O)O)[C@H]1Br,0.0
CO[C@@H]1C[C@@H](/N=N/c2ccc(Cl)c(O)c2)N[C@H](B(O)O)[C@@H]1Br,0.3
CO[C@@H]1C[C@@H](/N=N\c2ccc(Cl)c(O)c2)N[C@H](B(O)O)[C@@H]1Br,13.4

**C5H5NO (±0.3 kcal/mol)**

isomer,ΔH relative to the lowest isomer listed (kcal/mol)
O=Cc1cc[nH]c1,0.0
C=Cc1cocn1,14.4
C=Cc1cnoc1,39.7

**C11H13N3O4 (±0.8 kcal/mol)**

isomer,ΔH relative to the lowest isomer listed (kcal/mol)
CC(=O)NCNC(=O)Cc1ccc([N+](=O)[O-])cc1,0.0
COc1nnc2cc(OCCCO)c(O)cc2n1,0.7
CC(=O)[C@@H](N)C(=O)NCc1ccc([N+](=O)[O-])cc1,13.9
CO/C(CC(N)=O)=N/Cc1ccc([N+](=O)[O-])cc1,24.2